## Conformers of OB(O)[C@@H]1C[C@@H]2[C@@](F)(CCNCC[C@]2(O)[C@H](O)c2nnon2)CS1 (computed, isolated molecules, atoms numbered as in the SMILES, hydrogens last, machine-learned potential, ±0.004 eV)

{"conformer": "1", "shape": "H25-O1-B2-O3 -177°; O1-B2-O3-H26 0°; O1-B2-C4-C5 -9°; C13-C14-O15-H40 56°; C13-C14-C16-O17 -174°; B2 on C4 axial; C14 on C6 equatorial; F8 on C7 equatorial; C9 on C7 axial; hydrogen bond O1-H···O17 2.01 Å; hydrogen bond O15-H···N11 1.92 Å", "relative_energy_ev": 0.000}
{"conformer": "2", "shape": "H25-O1-B2-O3 178°; O1-B2-O3-H26 0°; O1-B2-C4-C5 148°; C13-C14-O15-H40 59°; C13-C14-C16-O17 -44°; B2 on C4 axial; C14 on C6 equatorial; F8 on C7 equatorial; C9 on C7 axial; hydrogen bond O15-H···N11 1.93 Å; hydrogen bond O17-H···N19 2.19 Å", "relative_energy_ev": 0.026}
{"conformer": "3", "shape": "H25-O1-B2-O3 1°; O1-B2-O3-H26 3°; O1-B2-C4-C5 49°; C13-C14-O15-H40 58°; C13-C14-C16-O17 -169°; B2 on C4 axial; C14 on C6 equatorial; F8 on C7 equatorial; C9 on C7 axial; hydrogen bond O15-H···N11 1.92 Å", "relative_energy_ev": 0.105}
{"conformer": "4", "shape": "H25-O1-B2-O3 2°; O1-B2-O3-H26 0°; O1-B2-C4-C5 -131°; C13-C14-O15-H40 58°; C13-C14-C16-O17 -164°; B2 on C4 axial; C14 on C6 equatorial; F8 on C7 equatorial; C9 on C7 axial; hydrogen bond O15-H···N11 1.91 Å", "relative_energy_ev": 0.147}
{"conformer": "5", "shape": "H25-O1-B2-O3 2°; O1-B2-O3-H26 -1°; O1-B2-C4-C5 -140°; C13-C14-O15-H40 49°; C13-C14-C16-O17 152°; B2 on C4 equatorial; C14 on C6 axial; F8 on C7 axial; C9 on C7 equatorial", "relative_energy_ev": 0.825}